Computed deprotonation enthalpies (gas phase, 298.15 K, machine-learned potential, ±0.5 kcal/mol)

C#CC(C)CC(=O)OC:

{"ion_formed": "C#CC(C)[CH-]C(=O)OC", "atom": "C", "deprotonation_enthalpy_kcal_per_mol": 366.8}
{"ion_formed": "[C-]#CC(C)CC(=O)OC", "atom": "C", "deprotonation_enthalpy_kcal_per_mol": 376.8}

C#CC(C)CC(C)=O:

{"ion_formed": "C#CC(C)[CH-]C(C)=O", "atom": "C", "deprotonation_enthalpy_kcal_per_mol": 361.3}
{"ion_formed": "C#CC(C)CC([CH2-])=O", "atom": "C", "deprotonation_enthalpy_kcal_per_mol": 362.2}
{"ion_formed": "[C-]#CC(C)CC(C)=O", "atom": "C", "deprotonation_enthalpy_kcal_per_mol": 372.6}

C#CC(C)CC(N)=O:

{"ion_formed": "C#CC(C)CC([NH-])=O", "atom": "N", "deprotonation_enthalpy_kcal_per_mol": 355.8}
{"ion_formed": "[C-]#CC(C)CC(N)=O", "atom": "C", "deprotonation_enthalpy_kcal_per_mol": 365.6}
{"ion_formed": "C#CC(C)[CH-]C(N)=O", "atom": "C", "deprotonation_enthalpy_kcal_per_mol": 369.6}